**Conformers of CN[C@H]1CC[C@@H](NS(=O)(=O)c2ccc(C(C)C)c(Cl)c2Br)C1 (computed, isolated molecules, atoms numbered as in the SMILES, hydrogens last, ±0.4 kJ/mol)**

conformer	shape	energy above the lowest (kJ/mol)
1	C1-N2-C3-C4 164°; C5-C6-N7-S8 -151°; C6-N7-S8-O9 39°; N7-S8-C11-C12 110°; C13-C14-C15-C16 -27°	0.0
2	C1-N2-C3-C4 69°; C5-C6-N7-S8 -85°; C6-N7-S8-O9 -49°; N7-S8-C11-C12 -117°; C13-C14-C15-C16 -97°	12.2
3	C1-N2-C3-C4 174°; C5-C6-N7-S8 -145°; C6-N7-S8-O9 178°; N7-S8-C11-C12 -119°; C13-C14-C15-C16 -98°	15.8
4	C1-N2-C3-C4 174°; C5-C6-N7-S8 27°; C6-N7-S8-O9 -55°; N7-S8-C11-C12 -119°; C13-C14-C15-C16 -26°	18.2
5	C1-N2-C3-C4 179°; C5-C6-N7-S8 -176°; C6-N7-S8-O9 166°; N7-S8-C11-C12 -118°; C13-C14-C15-C16 -97°	18.8